## Reaction energies, calculated (isolated molecules, 298.15 K, ±0.03 eV)

{"reaction": "CS(=O)(=O)c1cc([N+](=O)[O-])on1 + chlorine, ClCl → O=[N+]([O-])c1cc(S(=O)(=O)CCl)no1 + hydrogen chloride, Cl", "type": "chlorination of a saturated carbon", "heat_of_reaction_ev": -0.933}
{"reaction": "CS(=O)(=O)c1cc([N+](=O)[O-])on1 + chlorine, ClCl → CS(=O)(=O)c1noc([N+](=O)[O-])c1Cl + hydrogen chloride, Cl", "type": "chlorination of the aromatic ring", "heat_of_reaction_ev": -0.873}
{"reaction": "CS(=O)(=O)c1cc([N+](=O)[O-])on1 + nitric acid, O[N+](=O)[O-] → CS(=O)(=O)c1noc([N+](=O)[O-])c1[N+](=O)[O-] + water, O", "type": "nitration of the aromatic ring with nitric acid", "heat_of_reaction_ev": -0.487}
{"reaction": "CS(=O)(=O)c1cc([N+](=O)[O-])on1 + 3 hydrogen, [H][H] → CS(=O)(=O)c1cc(N)on1 + 2 water, O", "type": "reduction of the nitro group with hydrogen", "heat_of_reaction_ev": -5.419}
{"reaction": "CS(=O)(=O)c1cc([SiH3])no1 + nitric acid, O[N+](=O)[O-] → CS(=O)(=O)c1onc([SiH3])c1[N+](=O)[O-] + water, O", "type": "nitration of the aromatic ring with nitric acid", "heat_of_reaction_ev": -0.890}
{"reaction": "CS(=O)(=O)c1cc([SiH3])no1 + chlorine, ClCl → O=S(=O)(CCl)c1cc([SiH3])no1 + hydrogen chloride, Cl", "type": "chlorination of a saturated carbon", "heat_of_reaction_ev": -0.963}
{"reaction": "CS(=O)(=O)c1cc([SiH3])no1 + chlorine, ClCl → CS(=O)(=O)c1onc([SiH3])c1Cl + hydrogen chloride, Cl", "type": "chlorination of the aromatic ring", "heat_of_reaction_ev": -0.998}
{"reaction": "CS(=O)(=O)c1ccno1 + chlorine, ClCl → CS(=O)(=O)c1cc(Cl)no1 + hydrogen chloride, Cl", "type": "chlorination of the aromatic ring", "heat_of_reaction_ev": -1.012}
{"reaction": "CS(=O)(=O)c1ccno1 + chlorine, ClCl → O=S(=O)(CCl)c1ccno1 + hydrogen chloride, Cl", "type": "chlorination of a saturated carbon", "heat_of_reaction_ev": -0.961}
{"reaction": "CS(=O)(=O)c1ccno1 + nitric acid, O[N+](=O)[O-] → CS(=O)(=O)c1oncc1[N+](=O)[O-] + water, O", "type": "nitration of the aromatic ring with nitric acid", "heat_of_reaction_ev": -0.784}
{"reaction": "CS(=O)(=O)c1ccno1 + nitric acid, O[N+](=O)[O-] → CS(=O)(=O)c1cc([N+](=O)[O-])no1 + water, O", "type": "nitration of the aromatic ring with nitric acid", "heat_of_reaction_ev": -0.822}
{"reaction": "CS(=O)(=O)c1ccno1 + chlorine, ClCl → CS(=O)(=O)c1oncc1Cl + hydrogen chloride, Cl", "type": "chlorination of the aromatic ring", "heat_of_reaction_ev": -0.947}
{"reaction": "CS(=O)c1cc(-c2ccc([N+](=O)[O-])cc2)on1 + chlorine, ClCl → CS(=O)c1cc(-c2ccc([N+](=O)[O-])cc2Cl)on1 + hydrogen chloride, Cl", "type": "chlorination of the aromatic ring", "heat_of_reaction_ev": -1.105}
{"reaction": "CS(=O)c1cc(-c2ccc([N+](=O)[O-])cc2)on1 + nitric acid, O[N+](=O)[O-] → CS(=O)c1noc(-c2ccc([N+](=O)[O-])cc2)c1[N+](=O)[O-] + water, O", "type": "nitration of the aromatic ring with nitric acid", "heat_of_reaction_ev": -0.762}
{"reaction": "CS(=O)c1cc(-c2ccc([N+](=O)[O-])cc2)on1 + chlorine, ClCl → O=[N+]([O-])c1ccc(-c2cc(S(=O)CCl)no2)cc1 + hydrogen chloride, Cl", "type": "chlorination of a saturated carbon", "heat_of_reaction_ev": -1.029}
{"reaction": "CS(=O)c1cc(-c2ccc([N+](=O)[O-])cc2)on1 + chlorine, ClCl → CS(=O)c1noc(-c2ccc([N+](=O)[O-])cc2)c1Cl + hydrogen chloride, Cl", "type": "chlorination of the aromatic ring", "heat_of_reaction_ev": -0.947}
{"reaction": "CS(=O)c1cc(-c2ccc([N+](=O)[O-])cc2)on1 + 3 hydrogen, [H][H] → CS(=O)c1cc(-c2ccc(N)cc2)on1 + 2 water, O", "type": "reduction of the nitro group with hydrogen", "heat_of_reaction_ev": -4.849}
{"reaction": "CS(=O)c1cc(-c2ccc([N+](=O)[O-])cc2)on1 + nitric acid, O[N+](=O)[O-] → CS(=O)c1cc(-c2ccc([N+](=O)[O-])cc2[N+](=O)[O-])on1 + water, O", "type": "nitration of the aromatic ring with nitric acid", "heat_of_reaction_ev": -0.889}
{"reaction": "CS(=O)c1cc(-c2ccccc2)no1 + nitric acid, O[N+](=O)[O-] → CS(=O)c1cc(-c2ccccc2[N+](=O)[O-])no1 + water, O", "type": "nitration of the aromatic ring with nitric acid", "heat_of_reaction_ev": -1.065}
{"reaction": "CS(=O)c1cc(-c2ccccc2)no1 + chlorine, ClCl → O=S(CCl)c1cc(-c2ccccc2)no1 + hydrogen chloride, Cl", "type": "chlorination of a saturated carbon", "heat_of_reaction_ev": -1.016}
{"reaction": "CS(=O)c1cc(-c2ccccc2)no1 + chlorine, ClCl → CS(=O)c1cc(-c2cccc(Cl)c2)no1 + hydrogen chloride, Cl", "type": "chlorination of the aromatic ring", "heat_of_reaction_ev": -1.253}
{"reaction": "CS(=O)c1cc(-c2ccccc2)no1 + chlorine, ClCl → CS(=O)c1cc(-c2ccc(Cl)cc2)no1 + hydrogen chloride, Cl", "type": "chlorination of the aromatic ring", "heat_of_reaction_ev": -1.263}
{"reaction": "CS(=O)c1cc(-c2ccccc2)no1 + nitric acid, O[N+](=O)[O-] → CS(=O)c1cc(-c2cccc([N+](=O)[O-])c2)no1 + water, O", "type": "nitration of the aromatic ring with nitric acid", "heat_of_reaction_ev": -1.280}
{"reaction": "CS(=O)c1cc(CCO)on1 → CS(=O)c1cc(CC=O)on1 + hydrogen, [H][H]", "type": "loss of hydrogen from the alcohol", "heat_of_reaction_ev": 0.857}
{"reaction": "CS(=O)c1cc(CCO)on1 + nitric acid, O[N+](=O)[O-] → CS(=O)c1noc(CCO)c1[N+](=O)[O-] + water, O", "type": "nitration of the aromatic ring with nitric acid", "heat_of_reaction_ev": -0.948}
{"reaction": "CS(=O)c1cc(CCO)on1 + methane, C → CCc1cc(S(C)=O)no1 + methanol, CO", "type": "exchange of groups with methane", "heat_of_reaction_ev": 0.238}
{"reaction": "CS(=O)c1cc(CCO)on1 + chlorine, ClCl → CS(=O)c1noc(CCO)c1Cl + hydrogen chloride, Cl", "type": "chlorination of the aromatic ring", "heat_of_reaction_ev": -0.987}
{"reaction": "CS(=O)c1cc(CCO)on1 + chlorine, ClCl → O=S(CCl)c1cc(CCO)on1 + hydrogen chloride, Cl", "type": "chlorination of a saturated carbon", "heat_of_reaction_ev": -1.031}
{"reaction": "CS(=O)c1cc(CCO)on1 + chlorine, ClCl → CS(=O)c1cc(CC(O)Cl)on1 + hydrogen chloride, Cl", "type": "chlorination of a saturated carbon", "heat_of_reaction_ev": -1.442}
{"reaction": "CS(=O)c1cc(CCO)on1 → C=Cc1cc(S(C)=O)no1 + water, O", "type": "loss of water", "heat_of_reaction_ev": 0.312}
{"reaction": "CS(=O)c1cc(CCO)on1 + methane, C → ethanol, CCO + Cc1cc(S(C)=O)no1", "type": "exchange of groups with methane", "heat_of_reaction_ev": 0.102}
{"reaction": "CS(=O)c1cc([N+](=O)[O-])on1 + nitric acid, O[N+](=O)[O-] → CS(=O)c1noc([N+](=O)[O-])c1[N+](=O)[O-] + water, O", "type": "nitration of the aromatic ring with nitric acid", "heat_of_reaction_ev": -0.525}
{"reaction": "CS(=O)c1cc([N+](=O)[O-])on1 + chlorine, ClCl → CS(=O)c1noc([N+](=O)[O-])c1Cl + hydrogen chloride, Cl", "type": "chlorination of the aromatic ring", "heat_of_reaction_ev": -0.855}
{"reaction": "CS(=O)c1cc([N+](=O)[O-])on1 + 3 hydrogen, [H][H] → CS(=O)c1cc(N)on1 + 2 water, O", "type": "reduction of the nitro group with hydrogen", "heat_of_reaction_ev": -5.368}
{"reaction": "CS(=O)c1cc([N+](=O)[O-])on1 + chlorine, ClCl → O=[N+]([O-])c1cc(S(=O)CCl)no1 + hydrogen chloride, Cl", "type": "chlorination of a saturated carbon", "heat_of_reaction_ev": -1.017}
{"reaction": "CS(=O)c1ccon1 + nitric acid, O[N+](=O)[O-] → CS(=O)c1cc([N+](=O)[O-])on1 + water, O", "type": "nitration of the aromatic ring with nitric acid", "heat_of_reaction_ev": -0.829}
{"reaction": "CS(=O)c1ccon1 + nitric acid, O[N+](=O)[O-] → CS(=O)c1nocc1[N+](=O)[O-] + water, O", "type": "nitration of the aromatic ring with nitric acid", "heat_of_reaction_ev": -0.843}
{"reaction": "CS(=O)c1ccon1 + chlorine, ClCl → CS(=O)c1nocc1Cl + hydrogen chloride, Cl", "type": "chlorination of the aromatic ring", "heat_of_reaction_ev": -0.938}
{"reaction": "CS(=O)c1ccon1 + chlorine, ClCl → CS(=O)c1cc(Cl)on1 + hydrogen chloride, Cl", "type": "chlorination of the aromatic ring", "heat_of_reaction_ev": -1.102}
{"reaction": "CS(=O)c1ccon1 + chlorine, ClCl → O=S(CCl)c1ccon1 + hydrogen chloride, Cl", "type": "chlorination of a saturated carbon", "heat_of_reaction_ev": -1.029}